Proton affinities (computed, gas phase, 298.15 K, ±1.9 kJ/mol):

**C=CCC#CCC#N**

ion formed	atom	proton affinity (kJ/mol)
C=CCC#CCC#[NH+]	N	784.6

**C=CCC#CCCN**

ion formed	atom	proton affinity (kJ/mol)
C=CCC#CCC[NH3+]	N	931.3